Enthalpies of isomers of C15H15NO, calculated (gas phase, 298.15 K, machine-learned potential, ±0.012 eV):

{"isomer": "C(=C/c1ccncc1)/OCCc1ccccc1", "delta_h_relative_to_the_lowest_isomer_listed_ev": 0.000}
{"isomer": "C(=C\\c1ccncc1)/OCCc1ccccc1", "delta_h_relative_to_the_lowest_isomer_listed_ev": 0.023}